Enthalpies of isomers, computed (isolated molecules, 298.15 K):

C12H10ClF3 (±0.03 eV):

isomer                                             relative enthalpy (eV)
FC(F)(F)c1ccc(C2=CCC[C@@H]2Cl)cc1                  0.000
FC(F)(F)c1ccc(C2=C[C@@H](CCl)C2)cc1                1.015
FC(F)(F)c1ccc([C@@H]2C=C(CCl)C2)cc1                1.190
FC(F)(F)c1ccc([C@@H]2[C@H]3[C@H](CCl)[C@@H]23)cc1  1.921

C7H10F3NO2 (±0.01 eV):

isomer                              relative enthalpy (eV)
CC(=O)N[C@@H]1CO[C@H](C(F)(F)F)C1   0.000
CC(=O)N[C@@H]1CO[C@@H](C(F)(F)F)C1  0.003

C8H14O2Si (±0.02 eV):

isomer                           relative enthalpy (eV)
COC(=O)[C@@H]1C=CCC[C@H]1[SiH3]  0.000
COC(=O)C1=C[C@@H]1[Si](C)(C)C    0.952

C11H18OS (±0.01 eV):

isomer                               relative enthalpy (eV)
CC(=O)[C@@H]1CC[C@@H]2CCC[C@@H]2CS1  0.000
CC(=O)[C@@H]1CC[C@H]2CCC[C@@H]2CS1   0.028
CC(=O)[C@@H]1CC[C@H]2CCC[C@H]2CS1    0.046
CC(=O)[C@@H]1CC[C@@H]2CCC[C@H]2CS1   0.078

C5H8N2O3S2 (±0.02 eV):

isomer                            relative enthalpy (eV)
C[S@@](=O)c1cc(S(C)(=O)=O)[nH]n1  0.000
CN(O)c1csc(S(N)(=O)=O)c1          0.271

C9H11NO2 (±0.02 eV):

isomer                     relative enthalpy (eV)
CN(C=O)COc1ccccc1          0.000
C=CCN(C=O)Cc1ccco1         1.014
O=N[C@@H](CO)Cc1ccccc1     2.071
COc1ccc(CCN=O)cc1          2.430
C=C(C)C[C@@H](N=O)c1ccco1  3.168